Bond dissociation enthalpies (computed, isolated molecules, 298.15 K, some bonds left out, from a machine-learned potential, ±0.5 kcal/mol)

C=CBCC#N

bond: radicals formed, bond dissociation enthalpy (kcal/mol)
- C-B: [CH]=C + [BH]CC#N, 119.7
- C-C: [CH2]BC=C + [C]#N, 115.2
- C-H: [CH]=CBCC#N + [H], 109.1
- B-H: C=C[B]CC#N + [H], 106.0
- C-H: C=[C]BCC#N + [H], 97.3
- C-H: C=CB[CH]C#N + [H], 88.7

OCN1CCCO1

- O-H: [O]CN1CCCO1 + [H], 106.7
- C-H: OCN1C[CH]CO1 + [H], 99.2
- C-H: OCN1[CH]CCO1 + [H], 94.7
- C-H: OCN1CC[CH]O1 + [H], 94.6
- C-O: [OH] + [CH2]N1CCCO1, 93.8
- C-H: O[CH]N1CCCO1 + [H], 93.7
- C-N: [CH2]O + C1C[N]OC1, 67.5

COCC(F)Cc1ccc(C)cc1

- C-F: COC[CH]Cc1ccc(C)cc1 + [F], 114.9
- C-H: COCC(F)Cc1c[c]c(C)cc1 + [H], 112.3
- C-H: COCC(F)Cc1[c]cc(C)cc1 + [H], 112.3
- C-C: [CH2]C(F)COC + Cc1cc[c]cc1, 105.0
- C-C: COCC(F)Cc1cc[c]cc1 + [CH3], 103.3
- C-H: COC[C](F)Cc1ccc(C)cc1 + [H], 98.8
- C-H: [CH2]OCC(F)Cc1ccc(C)cc1 + [H], 96.7
- C-H: CO[CH]C(F)Cc1ccc(C)cc1 + [H], 94.8
- C-H: COCC(F)[CH]c1ccc(C)cc1 + [H], 92.3
- C-H: [CH2]c1ccc(CC(F)COC)cc1 + [H], 89.4
- C-C: [CH2]OC + Cc1ccc(C[CH]F)cc1, 88.6
- C-O: C[O] + [CH2]C(F)Cc1ccc(C)cc1, 86.4
- C-O: [CH3] + Cc1ccc(CC(F)C[O])cc1, 84.2
- C-C: COC[CH]F + [CH2]c1ccc(C)cc1, 80.7

Fc1ccc2cccc(-c3ccccc3)c2c1

- C-F: [F] + [c]1ccc2cccc(-c3ccccc3)c2c1, 126.5
- C-C: Fc1ccc2ccc[c]c2c1 + [c]1ccccc1, 117.4
- C-H: Fc1[c]cc2cccc(-c3ccccc3)c2c1 + [H], 115.1
- C-H: Fc1[c]c2c(-c3ccccc3)cccc2cc1 + [H], 114.8
- C-H: Fc1c[c]c2cccc(-c3ccccc3)c2c1 + [H], 113.4
- C-H: Fc1ccc2[c]ccc(-c3ccccc3)c2c1 + [H], 113.3
- C-H: Fc1ccc2cccc(-c3[c]cccc3)c2c1 + [H], 113.1
- C-H: Fc1ccc2cc[c]c(-c3ccccc3)c2c1 + [H], 113.1
- C-H: Fc1ccc2c[c]cc(-c3ccccc3)c2c1 + [H], 112.9
- C-H: Fc1ccc2cccc(-c3cc[c]cc3)c2c1 + [H], 112.9
- C-H: Fc1ccc2cccc(-c3c[c]ccc3)c2c1 + [H], 112.6

C#Cc1ncccc1N

- C-C: [C]#C + Nc1[c]nccc1, 134.4
- C-H: [C]#Cc1ncccc1N + [H], 126.6
- C-H: C#Cc1nc[c]cc1N + [H], 113.0
- C-H: C#Cc1ncc[c]c1N + [H], 112.8
- C-H: C#Cc1n[c]ccc1N + [H], 108.3
- C-N: C#Cc1[c]cccn1 + [NH2], 107.3
- N-H: C#Cc1ncccc1[NH] + [H], 92.0

O=CCC(=S)OCC1CC1

- C-H: O=CCC(=S)OCC1[CH]C1 + [H], 109.2
- C-H: O=CCC(=S)OC[C]1CC1 + [H], 107.7
- C-C: [CH2]OC(=S)CC=O + [CH]1CC1, 99.3
- C-H: O=CCC(=S)O[CH]C1CC1 + [H], 96.5
- C-O: O=CC[C]=S + [O]CC1CC1, 95.0
- C-H: O=[C]CC(=S)OCC1CC1 + [H], 88.8
- C-H: O=C[CH]C(=S)OCC1CC1 + [H], 85.5
- C-C: [CH2]C=O + S=[C]OCC1CC1, 80.5
- C-C: [CH]=O + [CH2]C(=S)OCC1CC1, 71.4
- C-O: [O]C(=S)CC=O + [CH2]C1CC1, 63.5